Vibrations (computed, isolated molecules, harmonic):

C=CCC[C@H](C=C)B(O)O, C7H13BO2

Frequencies (harmonic, cm-1): 46, 55, 66, 81, 106, 136, 217, 266, 274, 294, 386, 438, 469, 490, 565, 622, 646, 662, 673, 775, 833, 914, 931, 933, 957, 981, 1021, 1028, 1033, 1052, 1061, 1076, 1106, 1172, 1204, 1240, 1284, 1306, 1323, 1326, 1342, 1374, 1389, 1431, 1459, 1460, 1486, 1502, 1680, 1694, 2983, 3014, 3032, 3066, 3091, 3124, 3136, 3139, 3144, 3232, 3233, 3820, 3853
Zero-point energy: 512.8 kJ/mol
Entropy at 298.15 K (vibrations below 60 cm^-1 counted as 60): 453.2 J/(mol K)
Rotational constants (GHz): 1.996, 0.662, 0.521

CO[C@]12CCC[C@]1(/N=N/c1ncc(O)cn1)[C@H](C#N)NC2, C13H16N6O2

Frequencies (harmonic, cm-1): 23, 39, 48, 77, 93, 98, 111, 130, 147, 184, 195, 219, 254, 265, 302, 323, 333, 360, 370, 386, 394, 426, 434, 442, 501, 503, 526, 544, 568, 592, 650, 653, 654, 701, 756, 767, 804, 839, 846, 857, 880, 904, 907, 931, 939, 965, 987, 1004, 1024, 1040, 1051, 1057, 1098, 1116, 1153, 1175, 1184, 1188, 1188, 1196, 1216, 1236, 1248, 1254, 1256, 1276, 1291, 1302, 1306, 1311, 1314, 1340, 1348, 1353, 1380, 1444, 1452, 1474, 1476, 1481, 1490, 1500, 1508, 1516, 1540, 1597, 1620, 1640, 2291, 3008, 3033, 3073, 3077, 3080, 3087, 3093, 3112, 3117, 3133, 3141, 3148, 3154, 3188, 3571, 3834
Zero-point energy: 775.8 kJ/mol
Entropy at 298.15 K (vibrations below 60 cm^-1 counted as 60): 581.7 J/(mol K)
Rotational constants (GHz): 0.731, 0.169, 0.159

CO[C@]12CCC[C@@]1(/N=N/c1ncc(O)cn1)[C@H](C#N)NC2, C13H16N6O2

Frequencies (harmonic, cm-1): 30, 38, 42, 73, 89, 106, 129, 161, 186, 194, 214, 240, 255, 273, 297, 312, 322, 336, 374, 386, 395, 421, 428, 455, 504, 515, 528, 540, 556, 584, 609, 631, 656, 704, 727, 801, 817, 844, 852, 875, 909, 923, 932, 945, 964, 970, 984, 996, 1009, 1036, 1050, 1062, 1089, 1123, 1140, 1153, 1179, 1183, 1186, 1194, 1219, 1237, 1240, 1255, 1277, 1291, 1292, 1296, 1313, 1315, 1339, 1349, 1357, 1362, 1378, 1443, 1450, 1474, 1480, 1489, 1494, 1505, 1508, 1511, 1526, 1578, 1619, 1638, 2276, 3028, 3040, 3058, 3063, 3070, 3084, 3100, 3109, 3112, 3116, 3128, 3145, 3150, 3187, 3548, 3834
Zero-point energy: 776.4 kJ/mol
Entropy at 298.15 K (vibrations below 60 cm^-1 counted as 60): 575.6 J/(mol K)
Rotational constants (GHz): 0.643, 0.192, 0.175